# Bond dissociation enthalpy by substituent (calculated, gas phase, 298.15 K, from a machine-learned potential, ±2 kJ/mol)

substituent,molecule,product,bond dissociation enthalpy (kJ/mol)
vinyl,C=CC(NC(=O)c1ccccc1)C(=O)O,C=CC(N[C]=O)C(=O)O + [c]1ccccc1,426
methyl,CC(NC(=O)c1ccccc1)C(=O)O,CC(N[C]=O)C(=O)O + [c]1ccccc1,427
methoxy,COC(NC(=O)c1ccccc1)C(=O)O,COC(N[C]=O)C(=O)O + [c]1ccccc1,429
methylthio,CSC(NC(=O)c1ccccc1)C(=O)O,CSC(N[C]=O)C(=O)O + [c]1ccccc1,432
acetamido,CC(=O)NC(NC(=O)c1ccccc1)C(=O)O,CC(=O)NC(N[C]=O)C(=O)O + [c]1ccccc1,432
bromo,O=C(NC(Br)C(=O)O)c1ccccc1,O=[C]NC(Br)C(=O)O + [c]1ccccc1,433
acetoxy,CC(=O)OC(NC(=O)c1ccccc1)C(=O)O,CC(=O)OC(N[C]=O)C(=O)O + [c]1ccccc1,433
mercapto,O=C(NC(S)C(=O)O)c1ccccc1,O=[C]NC(S)C(=O)O + [c]1ccccc1,437
methylsulfonyl,CS(=O)(=O)C(NC(=O)c1ccccc1)C(=O)O,CS(=O)(=O)C(N[C]=O)C(=O)O + [c]1ccccc1,440
nitro,O=C(NC(C(=O)O)[N+](=O)[O-])c1ccccc1,O=[C]NC(C(=O)O)[N+](=O)[O-] + [c]1ccccc1,440
aminomethyl,NCC(NC(=O)c1ccccc1)C(=O)O,NCC(N[C]=O)C(=O)O + [c]1ccccc1,441
formyl,O=CC(NC(=O)c1ccccc1)C(=O)O,O=[C]NC(C=O)C(=O)O + [c]1ccccc1,443

substituent,molecule,product,bond dissociation enthalpy (kJ/mol)
aminomethyl,CC(CN)NC(=O)c1ccccc1,CC(CN)NC(=O)c1c[c]ccc1 + [H],471
methoxycarbonyl,COC(=O)C(C)NC(=O)c1ccccc1,COC(=O)C(C)NC(=O)c1c[c]ccc1 + [H],471
ethyl,CCC(C)NC(=O)c1ccccc1,CCC(C)NC(=O)c1c[c]ccc1 + [H],472
methyl,CC(C)NC(=O)c1ccccc1,CC(C)NC(=O)c1c[c]ccc1 + [H],472
dimethylamino,CC(NC(=O)c1ccccc1)N(C)C,CC(NC(=O)c1c[c]ccc1)N(C)C + [H],472
H,CCNC(=O)c1ccccc1,CCNC(=O)c1c[c]ccc1 + [H],472
hydroxymethyl,CC(CO)NC(=O)c1ccccc1,CC(CO)NC(=O)c1c[c]ccc1 + [H],472
methoxy,COC(C)NC(=O)c1ccccc1,COC(C)NC(=O)c1c[c]ccc1 + [H],472
ethynyl,C#CC(C)NC(=O)c1ccccc1,C#CC(C)NC(=O)c1c[c]ccc1 + [H],472
carbamoyl,CC(NC(=O)c1ccccc1)C(N)=O,CC(NC(=O)c1c[c]ccc1)C(N)=O + [H],473
acetoxy,CC(=O)OC(C)NC(=O)c1ccccc1,CC(=O)OC(C)NC(=O)c1c[c]ccc1 + [H],473
methylsulfonyl,CC(NC(=O)c1ccccc1)S(C)(=O)=O,CC(NC(=O)c1c[c]ccc1)S(C)(=O)=O + [H],473

substituent,molecule,product,bond dissociation enthalpy (kJ/mol)
trimethylsilyl,CC#Cc1ccc([Si](C)(C)C)cc1,CC#Cc1c[c]c([Si](C)(C)C)cc1 + [H],463
isopropenyl,C=C(C)c1ccc(C#CC)cc1,C=C(C)c1[c]cc(C#CC)cc1 + [H],467
cyclobutyl,CC#Cc1ccc(C2CCC2)cc1,CC#Cc1c[c]c(C2CCC2)cc1 + [H],469
H,CC#Cc1ccccc1 (propynylbenzene),CC#Cc1c[c]ccc1 + [H],471
acetamido,CC#Cc1ccc(NC(C)=O)cc1,CC#Cc1c[c]c(NC(C)=O)cc1 + [H],473
methoxycarbonyl,CC#Cc1ccc(C(=O)OC)cc1,CC#Cc1c[c]c(C(=O)OC)cc1 + [H],476
trifluoromethyl,CC#Cc1ccc(C(F)(F)F)cc1,CC#Cc1c[c]c(C(F)(F)F)cc1 + [H],478
methylsulfonyl,CC#Cc1ccc(S(C)(=O)=O)cc1,CC#Cc1c[c]c(S(C)(=O)=O)cc1 + [H],479
fluoro,CC#Cc1ccc(F)cc1,CC#Cc1c[c]c(F)cc1 + [H],482
nitro,CC#Cc1ccc([N+](=O)[O-])cc1,CC#Cc1c[c]c([N+](=O)[O-])cc1 + [H],484